# Electron affinities of radicals, computed (gas phase, 298.15 K, from a machine-learned potential, ±0.5 kcal/mol)

{"radical": "C1=C(C2CC2)N=C(C2CC2)[N]1", "anion": "c1[n-]c(C2CC2)nc1C1CC1", "electron_affinity_kcal_per_mol": 51.4}